Calculated vibrations (gas phase, harmonic)

COC(=O)[C@H]1CC[C@H]2CCCCC[C@@H]2C1, C13H22O2

Harmonic vibrations (cm^-1): 28, 38, 74, 88, 141, 161, 173, 201, 228, 241, 305, 338, 346, 353, 375, 390, 417, 469, 516, 546, 563, 596, 628, 753, 786, 795, 810, 835, 849, 883, 903, 915, 938, 962, 965, 992, 1007, 1040, 1049, 1073, 1081, 1099, 1106, 1133, 1144, 1156, 1182, 1185, 1187, 1216, 1230, 1240, 1248, 1251, 1260, 1279, 1304, 1316, 1324, 1349, 1351, 1364, 1373, 1377, 1379, 1382, 1388, 1394, 1400, 1407, 1416, 1477, 1478, 1485, 1492, 1494, 1496, 1497, 1501, 1509, 1515, 1529, 1786, 2989, 3004, 3010, 3014, 3025, 3028, 3030, 3035, 3039, 3040, 3046, 3049, 3060, 3063, 3064, 3079, 3082, 3089, 3097, 3108, 3145, 3175
Zero-point energy: 9.164 eV
Entropy at 298.15 K (vibrations below 60 cm^-1 counted as 60): 498.0 J/(mol K)
Rotational constants (GHz): 1.302, 0.337, 0.317

COC(=O)[C@H]1CC[C@@H]2CCCCC[C@H]2C1, C13H22O2

Harmonic vibrations (cm^-1): 21, 51, 86, 99, 131, 153, 170, 198, 241, 252, 255, 277, 318, 337, 346, 385, 408, 469, 481, 494, 538, 555, 724, 747, 755, 783, 811, 855, 871, 878, 920, 924, 963, 974, 977, 1009, 1032, 1048, 1056, 1075, 1090, 1098, 1123, 1132, 1139, 1160, 1172, 1186, 1189, 1216, 1223, 1231, 1240, 1261, 1280, 1294, 1308, 1312, 1321, 1340, 1352, 1355, 1367, 1371, 1382, 1387, 1395, 1401, 1406, 1409, 1420, 1479, 1485, 1487, 1492, 1494, 1496, 1496, 1506, 1508, 1509, 1513, 1791, 2968, 2980, 3008, 3012, 3015, 3016, 3023, 3025, 3032, 3041, 3045, 3056, 3057, 3060, 3064, 3067, 3072, 3078, 3080, 3092, 3145, 3177
Zero-point energy: 9.150 eV
Entropy at 298.15 K (vibrations below 60 cm^-1 counted as 60): 502.7 J/(mol K)
Rotational constants (GHz): 1.387, 0.288, 0.253

C[S@](=O)CC=C=CC(N)=O, C6H9NO2S

Harmonic vibrations (cm^-1): 38, 68, 111, 136, 150, 201, 232, 273, 304, 336, 385, 430, 503, 521, 568, 592, 612, 668, 700, 726, 820, 873, 895, 906, 948, 957, 1019, 1102, 1123, 1137, 1195, 1247, 1280, 1334, 1385, 1429, 1453, 1460, 1478, 1654, 1753, 2010, 3046, 3065, 3130, 3153, 3161, 3164, 3190, 3470, 3685
Zero-point energy: 3.972 eV
Entropy at 298.15 K (vibrations below 60 cm^-1 counted as 60): 434.9 J/(mol K)
Rotational constants (GHz): 2.285, 0.626, 0.547